Bond lengths and angles (calculated, gas phase, atoms numbered as in the SMILES, hydrogens last)

**CCc1c(Cl)cccc1CC[C@H]1CCNC[C@H]1C(=O)O**

bond: length (Å)
C1-C2: 1.528
C2-C3: 1.505
C3:C4: 1.397
C4-Cl5: 1.742
C4:C6: 1.388
C6:C7: 1.388
C7:C8: 1.388
C8:C9: 1.395
C9-C10: 1.507
C10-C11: 1.529
C11-C12: 1.525
C12-C13: 1.529
C13-C14: 1.520
C14-N15: 1.465
N15-C16: 1.465
C16-C17: 1.528
C17-C18: 1.526
C18=O19: 1.205
C18-O20: 1.336
C9:C3: 1.405
C17-C12: 1.546

angle: value (degrees)
C1-C2-C3: 111.9
C2-C3-C4: 121.1
C2-C3-C9: 121.6
C4-C3-C9: 117.3
C3-C4-Cl5: 119.9
C3-C4-C6: 122.8
Cl5-C4-C6: 117.3
C4-C6-C7: 118.9
C6-C7-C8: 119.8
C7-C8-C9: 121.0
C8-C9-C10: 118.0
C8-C9-C3: 120.2
C10-C9-C3: 121.8
C9-C10-C11: 111.6

**C=C/C(=N/[C@H]1C[C@@H](NC(C)=O)CCCN1)c1nncs1**

bond: length (Å)
C1=C2: 1.336
C2-C3: 1.466
C3=N4: 1.278
N4-C5: 1.466
C5-C6: 1.528
C6-C7: 1.528
C7-N8: 1.457
N8-C9: 1.356
C9-C10: 1.510
C9=O11: 1.220
C7-C12: 1.531
C12-C13: 1.524
C13-C14: 1.523
C14-N15: 1.464
C3-C16: 1.493
C16:N17: 1.303
N17:N18: 1.369
N18:C19: 1.299
C19:S20: 1.716
N15-C5: 1.442
S20:C16: 1.725

angle: value (degrees)
C1-C2-C3: 124.5
C2-C3-N4: 118.8
C2-C3-C16: 117.8
N4-C3-C16: 123.4
C3-N4-C5: 120.4
N4-C5-C6: 107.2
N4-C5-N15: 110.8
C6-C5-N15: 112.9
C5-C6-C7: 114.6
C6-C7-N8: 108.1
C6-C7-C12: 112.0
N8-C7-C12: 109.7
C7-N8-C9: 121.9
N8-C9-C10: 115.8

**C=C/C(=N\[C@H]1C[C@@H](NC(C)=O)CCCN1)c1nncs1**

bond: length (Å)
C1=C2: 1.338
C2-C3: 1.471
C3=N4: 1.284
N4-C5: 1.461
C5-C6: 1.531
C6-C7: 1.528
C7-N8: 1.457
N8-C9: 1.360
C9-C10: 1.510
C9=O11: 1.219
C7-C12: 1.531
C12-C13: 1.524
C13-C14: 1.523
C14-N15: 1.463
C3-C16: 1.483
C16:N17: 1.302
N17:N18: 1.369
N18:C19: 1.302
C19:S20: 1.710
N15-C5: 1.443
S20:C16: 1.730

angle: value (degrees)
C1-C2-C3: 126.7
C2-C3-N4: 125.4
C2-C3-C16: 121.7
N4-C3-C16: 112.9
C3-N4-C5: 122.4
N4-C5-C6: 107.3
N4-C5-N15: 110.8
C6-C5-N15: 112.6
C5-C6-C7: 115.1
C6-C7-N8: 108.2
C6-C7-C12: 112.1
N8-C7-C12: 109.7
C7-N8-C9: 121.5
N8-C9-C10: 115.8

**NC(=O)c1cccc2c1CCCC2**

bond: length (Å)
N1-C2: 1.366
C2=O3: 1.217
C2-C4: 1.498
C4:C5: 1.393
C5:C6: 1.389
C6:C7: 1.384
C7:C8: 1.397
C8:C9: 1.401
C9-C10: 1.512
C10-C11: 1.522
C11-C12: 1.520
C12-C13: 1.520
C9:C4: 1.407
C13-C8: 1.511

angle: value (degrees)
N1-C2-O3: 121.9
N1-C2-C4: 114.8
O3-C2-C4: 123.3
C2-C4-C5: 118.6
C2-C4-C9: 120.4
C5-C4-C9: 121.0
C4-C5-C6: 120.2
C5-C6-C7: 119.1
C6-C7-C8: 121.5
C7-C8-C9: 119.8
C7-C8-C13: 118.3
C9-C8-C13: 121.9
C8-C9-C10: 120.8
C8-C9-C4: 118.3

**O=C(Oc1ccc2ccccc2c1)c1c[nH]cn1**

bond: length (Å)
O1=C2: 1.204
C2-O3: 1.351
O3-C4: 1.391
C4:C5: 1.410
C5:C6: 1.369
C6:C7: 1.418
C7:C8: 1.416
C8:C9: 1.371
C9:C10: 1.412
C10:C11: 1.371
C11:C12: 1.416
C12:C13: 1.417
C2-C14: 1.468
C14:C15: 1.371
C15:N16: 1.364
N16:C17: 1.366
C17:N18: 1.306
C13:C4: 1.364
N18:C14: 1.377
C12:C7: 1.418

angle: value (degrees)
O1-C2-O3: 124.6
O1-C2-C14: 123.7
O3-C2-C14: 111.7
C2-O3-C4: 117.2
O3-C4-C5: 120.2
O3-C4-C13: 117.7
C5-C4-C13: 121.9
C4-C5-C6: 119.1
C5-C6-C7: 121.1
C6-C7-C8: 121.9
C6-C7-C12: 119.0
C8-C7-C12: 119.1
C7-C8-C9: 120.7
C8-C9-C10: 120.2

**CCNC(=O)CN(C)C**

bond: length (Å)
C1-C2: 1.521
C2-N3: 1.448
N3-C4: 1.350
C4=O5: 1.220
C4-C6: 1.521
C6-N7: 1.454
N7-C8: 1.454
N7-C9: 1.456

angle: value (degrees)
C1-C2-N3: 112.3
C2-N3-C4: 121.7
N3-C4-O5: 124.1
N3-C4-C6: 114.3
O5-C4-C6: 121.6
C4-C6-N7: 113.1
C6-N7-C8: 110.8
C6-N7-C9: 110.2
C8-N7-C9: 110.0